## Isomers (computed, gas phase, 298.15 K)

### C5H8O2S (±1.5 kJ/mol)

| isomer | relative enthalpy (kJ/mol) |
| --- | --- |
| CCC(=S)CC(=O)O | 0 |
| C=C[C@@H](CS)C(=O)O | 17 |
| C1O[C@@H]2CCS[C@@H]2O1 | 62 |
| C=C[C@@H](O)C(=O)CS | 98 |
| C1OC[C@@H]2SC[C@@H]2O1 | 135 |
| C[S@@](=O)C=C=CCO | 264 |

### C10H14O5S (±1.1 kJ/mol)

| isomer | relative enthalpy (kJ/mol) |
| --- | --- |
| CS(=O)(=O)[C@@H](O)[C@H](O)COc1ccccc1 | 0 |
| CS(=O)(=O)[C@@H](O)[C@@H](O)COc1ccccc1 | 7 |

### C12H10ClF3S (±1.1 kJ/mol)

| isomer | relative enthalpy (kJ/mol) |
| --- | --- |
| C=C[C@@H](Cl)S/C=C/c1ccc(C(F)(F)F)cc1 | 0 |
| C=C[C@@H](Cl)S/C=C\c1ccc(C(F)(F)F)cc1 | 2 |

### C5H9NO2 (±1.5 kJ/mol)

| isomer | relative enthalpy (kJ/mol) |
| --- | --- |
| NC[C@@H]1CCC(=O)O1 | 0 |
| CC(=O)CN(C)C=O | 30 |
| N[C@@H]1C[C@H](C=O)CO1 | 80 |
| CC(=O)[C@@H]1N[C@H]1CO | 134 |
| CC(=O)C/C(C)=N\O | 165 |
| C=CCCC(=O)NO | 197 |

### C6H12NO2P (±1.9 kJ/mol)

| isomer | relative enthalpy (kJ/mol) |
| --- | --- |
| CC(=O)NCC(=O)P(C)C | 0 |
| CP(C)C[C@@](O)(C#N)CO | 71 |
| CP(C)C/C(=N\O)[C@@H]1CO1 | 294 |

### C10H9N3O4 (±3 kJ/mol)

| isomer | relative enthalpy (kJ/mol) |
| --- | --- |
| O=C(Oc1nnno1)c1cccc(CCO)c1 | 0 |
| CCc1c(/C(=N/O)[N+](=O)[O-])ccc2ncoc12 | 218 |

### C12H18O2 (±1 kJ/mol)

| isomer | relative enthalpy (kJ/mol) |
| --- | --- |
| C#C[C@@H]1CC[C@H](OC(C)=O)C[C@@H]1CC | 0 |
| C#C[C@@H]1CC[C@@H](OC(C)=O)C[C@@H]1CC | 0 |
| C#C[C@@H]1CC[C@@H](OC(C)=O)C[C@H]1CC | 2 |
| C#C[C@@H]1CC[C@H](OC(C)=O)C[C@H]1CC | 3 |

### C11H22N2O3 (±1.1 kJ/mol)

| isomer | relative enthalpy (kJ/mol) |
| --- | --- |
| NC(=O)[C@@H]1CCN[C@@H](CC[C@@H](O)CO)CC1 | 0 |
| NC(=O)[C@@H]1CCN[C@H](CC[C@H](O)CO)CC1 | 10 |
| NC(=O)[C@@H]1CCN[C@@H](CC[C@H](O)CO)CC1 | 11 |
| NC(=O)[C@@H]1CCN[C@H](CC[C@@H](O)CO)CC1 | 17 |